**Electron affinities of radicals, calculated (isolated molecules, 298.15 K, ±0.5 kcal/mol)**

| radical | anion | electron affinity (kcal/mol) |
| --- | --- | --- |
| [O]B(O)Nc1nnno1 | [O-]B(O)Nc1nnno1 | 94.3 |
| OB(O)[N]c1nnno1 | OB(O)[N-]c1nnno1 | 87.8 |